**Computed vibrations of CN(C)c1c[nH]c(C(C)(C)C)n1, C9H17N3 (gas phase, harmonic)**

Vibrational wavenumbers, cm⁻¹: 24, 63, 107, 136, 178, 226, 235, 238, 265, 282, 298, 302, 327, 339, 384, 392, 423, 452, 518, 546, 583, 637, 658, 711, 761, 848, 944, 950, 958, 967, 1002, 1028, 1053, 1056, 1081, 1112, 1128, 1181, 1194, 1232, 1249, 1252, 1270, 1317, 1358, 1396, 1397, 1405, 1427, 1441, 1466, 1483, 1484, 1494, 1495, 1498, 1502, 1506, 1509, 1513, 1519, 1527, 1576, 1624, 2956, 2967, 3023, 3029, 3033, 3080, 3092, 3096, 3104, 3106, 3112, 3128, 3129, 3133, 3163, 3292, 3686
Zero-point energy: 161.1 kcal/mol
Entropy at 298.15 K (vibrations below 60 cm^-1 counted as 60): 467.5 J/(mol K)
Rotational constants (GHz): 2.031, 0.535, 0.472